# Calculated conformers (isolated molecules, atoms numbered as in the SMILES, hydrogens last, ±0.1 kcal/mol)

## CC(=O)Oc1cocc1CN

| conformer | shape | ΔE (kcal/mol) |
| --- | --- | --- |
| 1 | C1-C2-O4-C5 180°; C2-O4-C5-C6 2°; C8-C9-C10-N11 113°; C9-C10-N11-H19 -55° | 0.00 |
| 2 | C1-C2-O4-C5 169°; C2-O4-C5-C6 133°; C8-C9-C10-N11 135°; C9-C10-N11-H19 -64° | 0.55 |
| 3 | C1-C2-O4-C5 179°; C2-O4-C5-C6 -120°; C8-C9-C10-N11 74°; C9-C10-N11-H19 61°; hydrogen bond N11-H···O3 2.29 Å | 1.39 |
| 4 | C1-C2-O4-C5 -180°; C2-O4-C5-C6 114°; C8-C9-C10-N11 111°; C9-C10-N11-H19 -57° | 1.65 |
| 5 | C1-C2-O4-C5 180°; C2-O4-C5-C6 1°; C8-C9-C10-N11 66°; C9-C10-N11-H19 175° | 1.92 |

## CC(=O)Oc1cocc1Cl

| conformer | shape | ΔE (kcal/mol) |
| --- | --- | --- |
| 1 | C1-C2-O4-C5 -179°; C2-O4-C5-C6 -2° | 0.00 |
| 2 | C1-C2-O4-C5 178°; C2-O4-C5-C6 112° | 1.50 |
| 3 | C1-C2-O4-C5 -5°; C2-O4-C5-C6 107° | 5.32 |

## CC(=O)Oc1cocc1[N+](=O)[O-]

| conformer | shape | ΔE (kcal/mol) |
| --- | --- | --- |
| 1 | C1-C2-O4-C5 169°; C2-O4-C5-C6 117°; C8-C9-N10-O11 -5° | 0.00 |
| 2 | C1-C2-O4-C5 -179°; C2-O4-C5-C6 -1°; C8-C9-N10-O11 179° | 0.26 |
| 3 | C1-C2-O4-C5 10°; C2-O4-C5-C6 -111°; C8-C9-N10-O11 170° | 5.63 |